Calculated positions (Å) and forces (eV/Å, ±0.009), a distorted molecule. Atoms in the order of the SMILES, hydrogens last

## C[S@](=O)[C@H](O)CC(=O)CC(F)F

Energy above the relaxed shape: 6.16 eV

atom,x (Å),y (Å),z (Å),Fx (eV/Å),Fy (eV/Å),Fz (eV/Å)
C1,-1.51,-3.05,-1.66,3.60,2.62,2.10
S2,-0.69,-1.07,-1.41,-3.20,-2.60,1.01
O3,0.44,-1.08,-2.31,2.15,0.36,-1.01
C4,-0.15,-1.44,0.37,4.67,-4.22,-4.05
O5,-1.19,-1.64,1.16,-1.08,1.73,1.04
C6,0.99,-0.50,0.61,-3.15,5.30,-2.52
C7,0.31,1.11,0.65,-11.62,-12.41,4.98
O8,-1.02,1.10,1.16,7.14,1.12,-2.98
C9,1.11,2.02,0.25,3.63,10.45,-2.59
C10,0.40,3.42,0.60,6.47,0.98,4.69
F11,1.27,4.46,0.16,-1.95,-1.81,0.38
F12,0.40,3.55,2.07,0.44,-0.31,-2.44
H13,-0.53,-3.54,-1.47,-0.74,0.03,-0.81
H14,-1.89,-2.95,-2.62,-0.83,-0.35,-1.42
H15,-2.07,-3.10,-0.77,-1.41,-0.32,0.58
H16,0.55,-2.47,0.28,-2.23,1.98,0.04
H17,-1.51,-0.71,1.24,-0.35,-0.53,0.65
H18,1.21,-0.63,1.58,2.10,-0.39,3.15
H19,1.72,-0.33,-0.23,-0.44,-1.31,1.20
H20,2.09,1.80,0.79,-0.75,1.15,-1.03
H21,1.18,2.32,-0.85,0.55,-1.74,0.82
H22,-0.58,3.62,0.48,-3.00,0.28,-1.83

Bond to hydrogen, length, relaxed length, force on H away from its neighbour:
C1–H13 1.11 1.09 -0.80
C1–H14 1.04 1.08 1.58
C1–H15 1.05 1.09 1.26
C4–H16 1.25 1.09 -2.89
O5–H17 0.99 0.96 -0.33
C6–H18 1.00 1.09 3.56
C6–H19 1.13 1.09 -1.38
C9–H20 1.14 1.09 -1.35
C9–H21 1.14 1.09 -1.21
C10–H22 1.01 1.09 3.19